Reaction enthalpies from bond strengths (computed, gas phase, 298.15 K, bond dissociation enthalpies in kcal/mol, ±0.5 kcal/mol)

COC(=O)C(N)C=O + CCl (chloromethane) -> COC(=O)C(C)C=O + NCl: ΔH 19.6 kcal/mol
  broken: C-N in COC(=O)C(N)C=O 77.8, C-Cl in CCl (chloromethane) 83.6
  formed: C-C in COC(=O)C(C)C=O 80.5, N-Cl in NCl 61.3

COC(=O)C(N)N + S (hydrogen sulfide) -> NC(N)S + COC=O (methyl formate): ΔH 7.2 kcal/mol
  broken: C-C in COC(=O)C(N)N 85.3, S-H in S (hydrogen sulfide) 90.9
  formed: C-S in NC(N)S 69.6, C-H in COC=O (methyl formate) 99.4

COC(=O)C(N)N(C)C + CCl (chloromethane) -> C (methane) + CN(C)C(N)C(=O)OCCl: ΔH -4.5 kcal/mol
  broken: H-C in COC(=O)C(N)N(C)C 99.6, C-Cl in CCl (chloromethane) 83.6
  formed: H-C in C (methane) 104.7, C-Cl in CN(C)C(N)C(=O)OCCl 83.0

COC(=O)C(N)NC(C)=O + C (methane) -> CCOC(=O)C(N)NC(C)=O + [H][H] (hydrogen): ΔH 9.3 kcal/mol
  broken: C-H in COC(=O)C(N)NC(C)=O 97.9, C-H in C (methane) 104.7
  formed: C-C in CCOC(=O)C(N)NC(C)=O 89.2, H-H in [H][H] (hydrogen) 104.1